Computed bond dissociation enthalpies (isolated molecules, 298.15 K, machine-learned potential, ±2 kJ/mol):

O=S(=O)(O)OCC(O)CF:

bond: radicals formed | bond dissociation enthalpy (kJ/mol)
- O-S: O=[S](=O)OCC(O)CF + [OH] (hydroxyl radical) | 402.5
- O-S: O=[S](=O)O + [O]CC(O)CF | 366.3
- C-O: [O]S(=O)(=O)O + [CH2]C(O)CF | 390.7
- C-C: [CH2]OS(=O)(=O)O + O[CH]CF | 382.5
- C-O: O=S(=O)(O)OC[CH]CF + [OH] (hydroxyl radical) | 411.5
- C-C: O=S(=O)(O)OC[CH]O + [CH2]F | 376.5
- C-F: [CH2]C(O)COS(=O)(=O)O + [F] (fluorine atom) | 469.1
- O-H: [O]S(=O)(=O)OCC(O)CF + [H] (hydrogen atom) | 472.1
- C-H: O=S(=O)(O)O[CH]C(O)CF + [H] (hydrogen atom) | 423.9
- C-H: O=S(=O)(O)OC[C](O)CF + [H] (hydrogen atom) | 389.9
- O-H: [O]C(CF)COS(=O)(=O)O + [H] (hydrogen atom) | 464.8
- C-H: O=S(=O)(O)OCC(O)[CH]F + [H] (hydrogen atom) | 427.8

O=[N+]([O-])CC(O)CC(F)(F)F:

- C-C: [CH2][N+](=O)[O-] + O[CH]CC(F)(F)F | 362.6
- C-O: O=[N+]([O-])C[CH]CC(F)(F)F + [OH] (hydroxyl radical) | 400.7
- C-C: O=[N+]([O-])C[CH]O + [CH2]C(F)(F)F | 363.0
- C-C: [CH2]C(O)C[N+](=O)[O-] + F[C](F)F | 418.0
- C-F: O=[N+]([O-])CC(O)C[C](F)F + [F] (fluorine atom) | 531.3
- C-H: O=[N+]([O-])[CH]C(O)CC(F)(F)F + [H] (hydrogen atom) | 418.8
- C-H: O=[N+]([O-])C[C](O)CC(F)(F)F + [H] (hydrogen atom) | 388.4
- O-H: [O]C(C[N+](=O)[O-])CC(F)(F)F + [H] (hydrogen atom) | 460.9
- C-H: O=[N+]([O-])CC(O)[CH]C(F)(F)F + [H] (hydrogen atom) | 431.1
- C-N: O=[N+][O-] + [CH2]C(O)CC(F)(F)F | 260.3

O=[N+]([O-])CC(O)CCO:

- C-C: [CH2][N+](=O)[O-] + O[CH]CCO | 364.4
- C-O: O=[N+]([O-])C[CH]CCO + [OH] (hydroxyl radical) | 404.1
- C-C: O=[N+]([O-])C[CH]O + [CH2]CO | 366.7
- C-C: [CH2]C(O)C[N+](=O)[O-] + [CH2]O | 373.0
- C-O: [CH2]CC(O)C[N+](=O)[O-] + [OH] (hydroxyl radical) | 401.6
- C-H: O=[N+]([O-])[CH]C(O)CCO + [H] (hydrogen atom) | 414.6
- C-H: O=[N+]([O-])C[C](O)CCO + [H] (hydrogen atom) | 386.0
- O-H: [O]C(CCO)C[N+](=O)[O-] + [H] (hydrogen atom) | 458.2
- C-H: O=[N+]([O-])CC(O)[CH]CO + [H] (hydrogen atom) | 424.2
- C-H: O=[N+]([O-])CC(O)C[CH]O + [H] (hydrogen atom) | 395.4
- O-H: [O]CCC(O)C[N+](=O)[O-] + [H] (hydrogen atom) | 443.0
- C-N: O=[N+][O-] + [CH2]C(O)CCO | 265.6

O=[N+]([O-])CC(O)CCc1ccccc1:

- C-C: [CH2][N+](=O)[O-] + O[CH]CCc1ccccc1 | 370.2
- C-O: O=[N+]([O-])C[CH]CCc1ccccc1 + [OH] (hydroxyl radical) | 405.5
- C-C: O=[N+]([O-])C[CH]O + [CH2]Cc1ccccc1 | 364.0
- C-C: [CH2]C(O)C[N+](=O)[O-] + [CH2]c1ccccc1 (benzyl radical) | 331.1
- C-C: [CH2]CC(O)C[N+](=O)[O-] + [c]1ccccc1 (phenyl radical) | 433.6
- C-H: O=[N+]([O-])[CH]C(O)CCc1ccccc1 + [H] (hydrogen atom) | 411.0
- C-H: O=[N+]([O-])C[C](O)CCc1ccccc1 + [H] (hydrogen atom) | 385.1
- O-H: [O]C(CCc1ccccc1)C[N+](=O)[O-] + [H] (hydrogen atom) | 455.3
- C-H: O=[N+]([O-])CC(O)[CH]Cc1ccccc1 + [H] (hydrogen atom) | 417.2
- C-H: O=[N+]([O-])CC(O)C[CH]c1ccccc1 + [H] (hydrogen atom) | 369.7
- C-H: O=[N+]([O-])CC(O)CCc1[c]cccc1 + [H] (hydrogen atom) | 471.5
- C-H: O=[N+]([O-])CC(O)CCc1c[c]ccc1 + [H] (hydrogen atom) | 468.8
- C-H: O=[N+]([O-])CC(O)CCc1cc[c]cc1 + [H] (hydrogen atom) | 473.9
- C-N: O=[N+][O-] + [CH2]C(O)CCc1ccccc1 | 263.7

O=[N+]([O-])CC(O)CF:

- C-C: [CH2][N+](=O)[O-] + O[CH]CF | 363.4
- C-O: O=[N+]([O-])C[CH]CF + [OH] (hydroxyl radical) | 403.6
- C-C: O=[N+]([O-])C[CH]O + [CH2]F | 363.3
- C-F: [CH2]C(O)C[N+](=O)[O-] + [F] (fluorine atom) | 470.8
- C-H: O=[N+]([O-])[CH]C(O)CF + [H] (hydrogen atom) | 415.3
- C-H: O=[N+]([O-])C[C](O)CF + [H] (hydrogen atom) | 389.8
- O-H: [O]C(CF)C[N+](=O)[O-] + [H] (hydrogen atom) | 460.2
- C-H: O=[N+]([O-])CC(O)[CH]F + [H] (hydrogen atom) | 423.3
- C-N: O=[N+][O-] + [CH2]C(O)CF | 257.1

O=[N+]([O-])CC(O)COP(=O)(O)O:

- C-C: [CH2][N+](=O)[O-] + O=P(O)(O)OC[CH]O | 349.8
- C-O: O=[N+]([O-])C[CH]COP(=O)(O)O + [OH] (hydroxyl radical) | 404.8
- C-C: O=[N+]([O-])C[CH]O + [CH2]OP(=O)(O)O | 368.4
- C-O: [CH2]C(O)C[N+](=O)[O-] + [O]P(=O)(O)O | 399.6
- O-P: [O]CC(O)C[N+](=O)[O-] + O=[P](O)O | 479.5
- O-P: O=[N+]([O-])CC(O)CO[P](=O)O + [OH] (hydroxyl radical) | 530.7
- C-H: O=[N+]([O-])[CH]C(O)COP(=O)(O)O + [H] (hydrogen atom) | 417.7
- C-H: O=[N+]([O-])C[C](O)COP(=O)(O)O + [H] (hydrogen atom) | 401.0
- O-H: [O]C(COP(=O)(O)O)C[N+](=O)[O-] + [H] (hydrogen atom) | 466.0
- C-H: O=[N+]([O-])CC(O)[CH]OP(=O)(O)O + [H] (hydrogen atom) | 418.3
- O-H: [O]P(=O)(O)OCC(O)C[N+](=O)[O-] + [H] (hydrogen atom) | 489.8
- C-N: O=[N+][O-] + [CH2]C(O)COP(=O)(O)O | 252.0